Heats of reaction, calculated (isolated molecules, 298.15 K, ±0.6 kcal/mol):

reaction: type; ΔH (kcal/mol)
O=CCCBr + N = NCCC=O + Br: exchange of bromine for amino; 3.6
O=CCCBr + [H][H] = OCCCBr: hydrogenation of the C=O bond; -18.1
O=CCCBr + OO = O=C(O)CCBr + O: oxidation of the C(=O)-H group with hydrogen peroxide; -88.6
O=CCCBr + ClCl = O=CC(Cl)CBr + Cl: chlorination of a saturated carbon; -26.3
O=CCCC(F)(F)F + [H][H] = OCCCC(F)(F)F: hydrogenation of the C=O bond; -17.1
O=CCCC(F)(F)F + C = CC(F)(F)F + CCC=O: exchange of groups with methane; 1.4
O=CCCC(F)(F)F + NO = ON=CCCC(F)(F)F + O: oxime formation; -12.7
O=CCCC(F)(F)F + CO = COC(O)CCC(F)(F)F: addition of methanol to the carbonyl group; -12.0
O=CCCCCl + [H][H] = OCCCCCl: hydrogenation of the C=O bond; -16.0
O=CCCCCl + C = C=O + CCCCCl: exchange of groups with methane; 11.5
O=CCCCCl + C#N = N#CC(O)CCCCl: addition of hydrogen cyanide to the carbonyl group; -12.2
O=CCCCCl + ClCl = O=CCC(Cl)CCl + Cl: chlorination of a saturated carbon; -28.4
C#CCC(C)CC=O + ClCl = C#CCC(C)(Cl)CC=O + Cl: chlorination of a saturated carbon; -30.1
C#CCC(C)CC=O + [H][H] = C#CCC(C)CCO: hydrogenation of the C=O bond; -16.1
C#CCC(C)CC=O + C#N = C#CCC(C)CC(O)C#N: addition of hydrogen cyanide to the carbonyl group; -12.8
C#CCC(C)CC=O + C = C#CCCC + CCC=O: exchange of groups with methane; 4.7
C=C(C)C(C)CC=O + CO = C=C(C)C(C)CC(O)OC: addition of methanol to the carbonyl group; -11.7
C=C(C)C(C)CC=O + [H][H] = C=C(C)C(C)CCO: hydrogenation of the C=O bond; -17.4
C=C(C)C(C)CC=O + BrBr = CC(CC=O)C(C)(Br)CBr: addition of bromine to the C=C bond; -29.0
C=C(C)C(C)CC=O + Br = CC(CC=O)C(C)(C)Br: addition of hydrogen bromide to the C=C bond; -18.8
C=CC(C)CC=O + O = CC(O)C(C)CC=O: addition of water to the C=C bond; -12.7
C=CC(C)CC=O + C#N = C=CC(C)CC(O)C#N: addition of hydrogen cyanide to the carbonyl group; -14.8
C=CC(C)CC=O + OO = C=CC(C)CC(=O)O + O: oxidation of the C(=O)-H group with hydrogen peroxide; -88.9
C=CC(C)CC=O + NO = C=CC(C)CC=NO + O: oxime formation; -12.9
CC(=O)C(C)CC=O + ClCl = CC(CC=O)C(=O)CCl + Cl: chlorination of a saturated carbon; -25.5
CC(=O)C(C)CC=O + CO = COC(C)(O)C(C)CC=O: addition of methanol to the carbonyl group; -7.9
CC(=O)C(C)CC=O + O = CC(CC=O)C(C)(O)O: hydration of the carbonyl group; -5.2
CC(=O)C(C)CC=O + C = CCC(C)=O + CCC=O: exchange of groups with methane; 4.6
CC(=O)CC(N)CC=O + CO = COC(O)CC(N)CC(C)=O: addition of methanol to the carbonyl group; -13.1
CC(=O)CC(N)CC=O + C#N = CC(=O)CC(N)CC(O)C#N: addition of hydrogen cyanide to the carbonyl group; -15.9
CC(=O)CC(N)CC=O + NO = CC(CC(N)CC=O)=NO + O: oxime formation; -10.0
CC(=O)CC(N)CC=O + CN = CN=CCC(N)CC(C)=O + O: imine formation with methylamine; -4.1
CC(=O)NC(C)CC=O + O = CC(=O)NC(C)CC(O)O: hydration of the carbonyl group; -10.0
CC(=O)NC(C)CC=O + OO = CC(=O)NC(C)CC(=O)O + O: oxidation of the C(=O)-H group with hydrogen peroxide; -89.0
CC(=O)NC(C)CC=O + NO = CC(=O)NC(C)CC=NO + O: oxime formation; -12.3
CC(=O)NC(C)CC=O + ClCl = CC(=O)NC(C)(Cl)CC=O + Cl: chlorination of a saturated carbon; -29.1
CC(=O)NCCCC=O + O = CC(=O)O + NCCCC=O: hydrolysis of the C(=O)-N bond; 7.0
CC(=O)NCCCC=O + C = CCCC=O + CNC(C)=O: exchange of groups with methane; 6.4
CC(=O)NCCCC=O + [H][H] = CC(=O)NCCCCO: hydrogenation of the C=O bond; -18.1
CC(=O)NCCCC=O + ClCl = O=CCCCNC(=O)CCl + Cl: chlorination of a saturated carbon; -26.7
CC(=O)OC(C)CC=O + CO = COC(O)CC(C)OC(C)=O: addition of methanol to the carbonyl group; -11.7
CC(=O)OC(C)CC=O + O = CC(=O)O + CC(O)CC=O: hydrolysis of the C(=O)-O bond; 1.6
CC(=O)OC(C)CC=O + ClCl = CC(=O)OC(C)(Cl)CC=O + Cl: chlorination of a saturated carbon; -27.2
CC(=O)OC(C)CC=O + ClCl = CC(=O)OC(C)C(Cl)C=O + Cl: chlorination of a saturated carbon; -27.2
CC(Br)CC=O = C=CCC=O + Br: loss of hydrogen bromide; 19.8
CC(Br)CC=O + C = CC + O=CCCBr: exchange of groups with methane; 5.5
CC(Br)CC=O + O = CC(Br)CC(O)O: hydration of the carbonyl group; -8.1
CC(Br)CC=O + ClCl = CC(Br)C(Cl)C=O + Cl: chlorination of a saturated carbon; -26.4